# Geometry (computed, isolated molecules, Å, at the energy minimum)

19
C5H9NO3Si
C 0.2747 -0.7206 -1.5611
H -2.3775 1.1855 2.0015
O 0.4956 0.2126 2.6452
H -1.4496 3.2756 1.2166
Si -1.2725 2.1462 2.1499
H 0.2165 -1.6075 -3.8724
O 0.2973 0.1163 -2.4442
H -1.1953 2.6471 3.5324
H 0.4041 1.6302 -0.4532
H 0.2153 -3.3409 -3.6301
C 0.2564 -2.2111 -1.9366
C 0.3518 0.8449 0.2950
C 0.3610 1.2756 1.7146
N 0.2145 -2.4075 -3.2657
H 0.2090 -1.2619 0.5566
H 1.2814 -0.2932 2.4188
H 1.1615 2.0166 1.8440
O 0.2820 -3.0823 -1.0884
C 0.2738 -0.4257 -0.1229
SMILES: NC(=O)C(=O)/C=C/[C@H](O)[SiH3]